# Calculated reaction thermochemistry (isolated molecules, 298.15 K, ±0.03 eV)

{"reaction": "NC(=O)c1nccc(C2CC2)n1 + O[N+](=O)[O-] = NC(=O)c1ncc([N+](=O)[O-])c(C2CC2)n1 + O", "type": "nitration of the aromatic ring with nitric acid", "heat_of_reaction_ev": -1.014, "gibbs_energy_of_reaction_ev": -0.951}
{"reaction": "NC(=O)c1nccc(C2CC2)n1 + ClCl = NC(=O)c1nccc(C2CC2Cl)n1 + Cl", "type": "chlorination of a saturated carbon", "heat_of_reaction_ev": -1.204, "gibbs_energy_of_reaction_ev": -1.180}
{"reaction": "NC(=O)c1nccc(C2CC2)n1 + C = Cc1nccc(C2CC2)n1 + NC=O", "type": "exchange of groups with methane", "heat_of_reaction_ev": 0.238, "gibbs_energy_of_reaction_ev": 0.104}
{"reaction": "NC(=O)c1nccc(C2CC2)n1 + [H][H] = CC(C)c1ccnc(C(N)=O)n1", "type": "opening of the three-membered ring with hydrogen", "heat_of_reaction_ev": -1.512, "gibbs_energy_of_reaction_ev": -1.174}
{"reaction": "O=C(O)c1ncns1 + ClCl = O=C(O)c1nc(Cl)ns1 + Cl", "type": "chlorination of the aromatic ring", "heat_of_reaction_ev": -1.140, "gibbs_energy_of_reaction_ev": -1.119}
{"reaction": "O=C(O)c1ncns1 + CN = CNC(=O)c1ncns1 + O", "type": "condensation of the acid with methylamine", "heat_of_reaction_ev": -0.527, "gibbs_energy_of_reaction_ev": -0.514}
{"reaction": "O=C(O)c1ncns1 + CO = COC(=O)c1ncns1 + O", "type": "esterification with methanol", "heat_of_reaction_ev": -0.193, "gibbs_energy_of_reaction_ev": -0.154}
{"reaction": "CSC1CCCC(C(C)=O)O1 + C#N = CSC1CCCC(C(C)(O)C#N)O1", "type": "addition of hydrogen cyanide to the carbonyl group", "heat_of_reaction_ev": -0.561, "gibbs_energy_of_reaction_ev": -0.047}
{"reaction": "CSC1CCCC(C(C)=O)O1 + ClCl = CSC1CCCC(C(=O)CCl)O1 + Cl", "type": "chlorination of a saturated carbon", "heat_of_reaction_ev": -1.054, "gibbs_energy_of_reaction_ev": -1.021}
{"reaction": "CSC1CCCC(C(C)=O)O1 + CN = CN=C(C)C1CCCC(SC)O1 + O", "type": "imine formation with methylamine", "heat_of_reaction_ev": -0.003, "gibbs_energy_of_reaction_ev": 0.028}
{"reaction": "CSC1CCCC(C(C)=O)O1 + NO = CSC1CCCC(C(C)=NO)O1 + O", "type": "oxime formation", "heat_of_reaction_ev": -0.401, "gibbs_energy_of_reaction_ev": -0.315}
{"reaction": "COC(=O)C1CC1(C)N + ClCl = CC1(N)CC1C(=O)OCCl + Cl", "type": "chlorination of a saturated carbon", "heat_of_reaction_ev": -1.248, "gibbs_energy_of_reaction_ev": -1.215}
{"reaction": "COC(=O)C1CC1(C)N + O = CC1(N)CC1C(=O)O + CO", "type": "hydrolysis of the C(=O)-O bond", "heat_of_reaction_ev": 0.207, "gibbs_energy_of_reaction_ev": 0.158}
{"reaction": "COC(=O)C1CC1(C)N + C = CC1CC1(C)N + COC=O", "type": "exchange of groups with methane", "heat_of_reaction_ev": 0.552, "gibbs_energy_of_reaction_ev": 0.449}
{"reaction": "COC(=O)C1CC1(C)N + ClCl = COC(=O)C1CC1(N)CCl + Cl", "type": "chlorination of a saturated carbon", "heat_of_reaction_ev": -1.244, "gibbs_energy_of_reaction_ev": -1.217}
{"reaction": "C=CC1CC(=O)N(N(C)C)C1 + BrBr = CN(C)N1CC(C(Br)CBr)CC1=O", "type": "addition of bromine to the C=C bond", "heat_of_reaction_ev": -1.273, "gibbs_energy_of_reaction_ev": -0.754}
{"reaction": "C=CC1CC(=O)N(N(C)C)C1 + C = C=C + CC1CC(=O)N(N(C)C)C1", "type": "exchange of groups with methane", "heat_of_reaction_ev": 0.210, "gibbs_energy_of_reaction_ev": 0.175}
{"reaction": "C=CC1CC(=O)N(N(C)C)C1 + ClCl = C=CC1(Cl)CC(=O)N(N(C)C)C1 + Cl", "type": "chlorination of a saturated carbon", "heat_of_reaction_ev": -1.293, "gibbs_energy_of_reaction_ev": -1.248}
{"reaction": "C=CC1CC(=O)N(N(C)C)C1 + Cl = CC(Cl)C1CC(=O)N(N(C)C)C1", "type": "addition of hydrogen chloride to the C=C bond", "heat_of_reaction_ev": -0.780, "gibbs_energy_of_reaction_ev": -0.305}
{"reaction": "C=CC=C(C(=O)c1ccc(N)cc1)C(C)C + Cl = CC(Cl)C=C(C(=O)c1ccc(N)cc1)C(C)C", "type": "addition of hydrogen chloride to the C=C bond", "heat_of_reaction_ev": -0.615, "gibbs_energy_of_reaction_ev": -0.148}
{"reaction": "C=CC=C(C(=O)c1ccc(N)cc1)C(C)C + Br = C=CC(Br)C(C(=O)c1ccc(N)cc1)C(C)C", "type": "addition of hydrogen bromide to the C=C bond", "heat_of_reaction_ev": -0.451, "gibbs_energy_of_reaction_ev": 0.049}
{"reaction": "C=CC=C(C(=O)c1ccc(N)cc1)C(C)C + ClCl = C=CC=C(C(=O)c1ccc(N)cc1Cl)C(C)C + Cl", "type": "chlorination of the aromatic ring", "heat_of_reaction_ev": -1.105, "gibbs_energy_of_reaction_ev": -1.055}
{"reaction": "C=CC=C(C(=O)c1ccc(N)cc1)C(C)C + C#N = C=CC=C(C(C)C)C(O)(C#N)c1ccc(N)cc1", "type": "addition of hydrogen cyanide to the carbonyl group", "heat_of_reaction_ev": -0.221, "gibbs_energy_of_reaction_ev": 0.279}
{"reaction": "C=CC=CC(=O)c1ccc(C(F)(F)F)cc1 + Cl = C=CCC(Cl)C(=O)c1ccc(C(F)(F)F)cc1", "type": "addition of hydrogen chloride to the C=C bond", "heat_of_reaction_ev": -0.307, "gibbs_energy_of_reaction_ev": 0.170}
{"reaction": "C=CC=CC(=O)c1ccc(C(F)(F)F)cc1 + ClCl = C=CC=CC(=O)c1ccc(C(F)(F)F)cc1Cl + Cl", "type": "chlorination of the aromatic ring", "heat_of_reaction_ev": -1.113, "gibbs_energy_of_reaction_ev": -1.074}
{"reaction": "C=CC=CC(=O)c1ccc(C(F)(F)F)cc1 + ClCl = C=CC=CC(=O)c1ccc(C(F)(F)F)c(Cl)c1 + Cl", "type": "chlorination of the aromatic ring", "heat_of_reaction_ev": -1.119, "gibbs_energy_of_reaction_ev": -1.081}
{"reaction": "C=CC=CC(=O)c1ccc(C(F)(F)F)cc1 + [H][H] = CCC=CC(=O)c1ccc(C(F)(F)F)cc1", "type": "hydrogenation of the C=C bond", "heat_of_reaction_ev": -1.139, "gibbs_energy_of_reaction_ev": -0.778}
{"reaction": "CC(=O)NC1CC(N)OC1=O + C = CC + NC1CC(NC=O)C(=O)O1", "type": "exchange of groups with methane", "heat_of_reaction_ev": 0.399, "gibbs_energy_of_reaction_ev": 0.393}
{"reaction": "CC(=O)NC1CC(N)OC1=O + ClCl = NC1CC(NC(=O)CCl)C(=O)O1 + Cl", "type": "chlorination of a saturated carbon", "heat_of_reaction_ev": -1.128, "gibbs_energy_of_reaction_ev": -1.078}
{"reaction": "CC(=O)NC1CC(N)OC1=O + O = CC(=O)O + NC1CC(N)C(=O)O1", "type": "hydrolysis of the C(=O)-N bond", "heat_of_reaction_ev": 0.262, "gibbs_energy_of_reaction_ev": 0.224}
{"reaction": "CC(=O)NC1CC(N)OC1=O + ClCl = CC(=O)NC1C(=O)OC(N)C1Cl + Cl", "type": "chlorination of a saturated carbon", "heat_of_reaction_ev": -1.232, "gibbs_energy_of_reaction_ev": -1.191}
{"reaction": "CCCOC(=O)C(O)O + ClCl = CC(Cl)COC(=O)C(O)O + Cl", "type": "chlorination of a saturated carbon", "heat_of_reaction_ev": -1.344, "gibbs_energy_of_reaction_ev": -1.311}
{"reaction": "CCCOC(=O)C(O)O + C = CCCOC(C)=O + OCO", "type": "exchange of groups with methane", "heat_of_reaction_ev": 0.104, "gibbs_energy_of_reaction_ev": -0.004}
{"reaction": "CCCOC(=O)C(O)O + ClCl = CCC(Cl)OC(=O)C(O)O + Cl", "type": "chlorination of a saturated carbon", "heat_of_reaction_ev": -1.297, "gibbs_energy_of_reaction_ev": -1.268}
{"reaction": "CCCOC(=O)C(O)O + C = CCC + COC(=O)C(O)O", "type": "exchange of groups with methane", "heat_of_reaction_ev": 0.228, "gibbs_energy_of_reaction_ev": 0.145}
{"reaction": "COC(=O)c1nc(-c2ccccc2)cs1 + C = COC=O + Cc1nc(-c2ccccc2)cs1", "type": "exchange of groups with methane", "heat_of_reaction_ev": 0.202, "gibbs_energy_of_reaction_ev": 0.079}
{"reaction": "COC(=O)c1nc(-c2ccccc2)cs1 + O[N+](=O)[O-] = COC(=O)c1nc(-c2ccccc2[N+](=O)[O-])cs1 + O", "type": "nitration of the aromatic ring with nitric acid", "heat_of_reaction_ev": -1.085, "gibbs_energy_of_reaction_ev": -1.014}
{"reaction": "COC(=O)c1nc(-c2ccccc2)cs1 + ClCl = O=C(OCCl)c1nc(-c2ccccc2)cs1 + Cl", "type": "chlorination of a saturated carbon", "heat_of_reaction_ev": -1.196, "gibbs_energy_of_reaction_ev": -1.155}
{"reaction": "COC(=O)c1nc(-c2ccccc2)cs1 + ClCl = COC(=O)c1nc(-c2ccc(Cl)cc2)cs1 + Cl", "type": "chlorination of the aromatic ring", "heat_of_reaction_ev": -1.275, "gibbs_energy_of_reaction_ev": -1.252}
{"reaction": "CC(C)(C)C1CCN(Cl)CC1 + ClCl = CC(C)(C)C1CCN(Cl)C(Cl)C1 + Cl", "type": "chlorination of a saturated carbon", "heat_of_reaction_ev": -1.429, "gibbs_energy_of_reaction_ev": -1.395}
{"reaction": "CC(C)(C)C1CCN(Cl)CC1 + C = CC + CC(C)C1CCN(Cl)CC1", "type": "exchange of groups with methane", "heat_of_reaction_ev": 0.166, "gibbs_energy_of_reaction_ev": 0.099}
{"reaction": "CC(C)(C)C1CCN(Cl)CC1 + C = CC(C)C + CC1CCN(Cl)CC1", "type": "exchange of groups with methane", "heat_of_reaction_ev": 0.157, "gibbs_energy_of_reaction_ev": 0.074}
{"reaction": "CC(C)(C)C1CCN(Cl)CC1 + ClCl = CC(C)(CCl)C1CCN(Cl)CC1 + Cl", "type": "chlorination of a saturated carbon", "heat_of_reaction_ev": -1.210, "gibbs_energy_of_reaction_ev": -1.168}
{"reaction": "C=Cc1ccnc(C(=O)O)c1 + Cl = CC(Cl)c1ccnc(C(=O)O)c1", "type": "addition of hydrogen chloride to the C=C bond", "heat_of_reaction_ev": -0.586, "gibbs_energy_of_reaction_ev": -0.111}
{"reaction": "C=Cc1ccnc(C(=O)O)c1 + C=CC=C = O=C(O)c1cc(C2CC=CCC2)ccn1", "type": "Diels-Alder reaction with 1,3-butadiene", "heat_of_reaction_ev": -1.661, "gibbs_energy_of_reaction_ev": -1.015}
{"reaction": "C=Cc1ccnc(C(=O)O)c1 + CO = C=Cc1ccnc(C(=O)OC)c1 + O", "type": "esterification with methanol", "heat_of_reaction_ev": -0.057, "gibbs_energy_of_reaction_ev": -0.018}